Reaction enthalpies from bond strengths (calculated, gas phase, 298.15 K, bond dissociation enthalpies in kcal/mol, ±0.6 kcal/mol)

O=C1C=C(c2ccc(F)cc2)C(=O)O1 + [H][H] → F + O=C1C=C(c2ccccc2)C(=O)O1; broken F-C in O=C1C=C(c2ccc(F)cc2)C(=O)O1 126.6, H-H in [H][H] 104.1; formed F-H in F 136.3, C-H in O=C1C=C(c2ccccc2)C(=O)O1 113.1; ΔH 230.7 - 249.4 = -18.7 kcal/mol